Conformers (computed, isolated molecules, atoms numbered as in the SMILES, hydrogens last, ±0.1 kcal/mol)

C=Cc1nnncc1C:

| conformer | shape | energy above the lowest (kcal/mol) |
| --- | --- | --- |
| 1 | C1-C2-C3-N4 -1° | 0.00 |
| 2 | C1-C2-C3-N4 167° | 1.53 |

C=Cc1nnnn1C#CCN:

| conformer | shape | energy above the lowest (kcal/mol) |
| --- | --- | --- |
| 1 | C1-C2-C3-N4 -1°; C9-C10-N11-H17 59° | 0.00 |
| 2 | C1-C2-C3-N4 1°; C9-C10-N11-H17 59° | 0.03 |
| 3 | C1-C2-C3-N4 -1°; C9-C10-N11-H17 58° | 0.23 |
| 4 | C1-C2-C3-N4 2°; C9-C10-N11-H17 180° | 0.93 |

C=Cc1nnnn1CC(=O)n1cnnc1:

| conformer | shape | energy above the lowest (kcal/mol) |
| --- | --- | --- |
| 1 | C1-C2-C3-N4 0°; N6-N7-C8-C9 -113°; N7-C8-C9-O10 -115°; C8-C9-N11-C12 -179° | 0.00 |
| 2 | C1-C2-C3-N4 2°; N6-N7-C8-C9 -115°; N7-C8-C9-O10 -115°; C8-C9-N11-C12 -179° | 0.01 |
| 3 | C1-C2-C3-N4 6°; N6-N7-C8-C9 105°; N7-C8-C9-O10 8°; C8-C9-N11-C12 -177° | 0.70 |

C=Cc1nnoc1C(=O)N[C@@H](O[C@@H](O)c1nncs1)[N+](=O)[O-]:

| conformer | shape | energy above the lowest (kcal/mol) |
| --- | --- | --- |
| 1 | C1-C2-C3-N4 179°; O6-C7-C8-O9 -179°; C7-C8-N10-C11 173°; C8-N10-C11-O12 171°; N10-C11-O12-C13 -144°; hydrogen bond O14-H···N16 2.16 Å | 0.00 |
| 2 | C1-C2-C3-N4 179°; O6-C7-C8-O9 -174°; C7-C8-N10-C11 -167°; C8-N10-C11-O12 110°; N10-C11-O12-C13 -72°; hydrogen bond O14-H···N16 2.15 Å | 0.04 |
| 3 | C1-C2-C3-N4 -180°; O6-C7-C8-O9 -180°; C7-C8-N10-C11 -176°; C8-N10-C11-O12 150°; N10-C11-O12-C13 -128°; hydrogen bond O14-H···O21 2.15 Å | 1.19 |
| 4 | C1-C2-C3-N4 1°; O6-C7-C8-O9 179°; C7-C8-N10-C11 171°; C8-N10-C11-O12 165°; N10-C11-O12-C13 -117° | 2.06 |
| 5 | C1-C2-C3-N4 10°; O6-C7-C8-O9 26°; C7-C8-N10-C11 176°; C8-N10-C11-O12 171°; N10-C11-O12-C13 -147°; hydrogen bond O14-H···N16 2.15 Å | 3.01 |

C=Cc1nnoc1C(=O)N[C@@H](O[C@H](O)c1nncs1)[N+](=O)[O-]:

| conformer | shape | energy above the lowest (kcal/mol) |
| --- | --- | --- |
| 1 | C1-C2-C3-N4 1°; O6-C7-C8-O9 -179°; C7-C8-N10-C11 176°; C8-N10-C11-O12 163°; N10-C11-O12-C13 64°; hydrogen bond N10-H···O14 2.09 Å; hydrogen bond O14-H···N16 2.09 Å | 0.00 |
| 2 | C1-C2-C3-N4 0°; O6-C7-C8-O9 179°; C7-C8-N10-C11 174°; C8-N10-C11-O12 171°; N10-C11-O12-C13 -120°; hydrogen bond O14-H···N16 2.05 Å | 0.59 |
| 3 | C1-C2-C3-N4 0°; O6-C7-C8-O9 -177°; C7-C8-N10-C11 -173°; C8-N10-C11-O12 90°; N10-C11-O12-C13 -160°; hydrogen bond O14-H···N16 2.16 Å | 1.36 |
| 4 | C1-C2-C3-N4 0°; O6-C7-C8-O9 -179°; C7-C8-N10-C11 -172°; C8-N10-C11-O12 82°; N10-C11-O12-C13 -156°; hydrogen bond O14-H···N16 2.15 Å | 1.41 |
| 5 | C1-C2-C3-N4 0°; O6-C7-C8-O9 -178°; C7-C8-N10-C11 172°; C8-N10-C11-O12 157°; N10-C11-O12-C13 -83°; hydrogen bond O14-H···N16 2.16 Å | 1.64 |

C=Cc1noc(C(=O)Oc2nsc(C)n2)n1:

| conformer | shape | energy above the lowest (kcal/mol) |
| --- | --- | --- |
| 1 | C1-C2-C3-N4 -180°; O5-C6-C7-O8 3°; C6-C7-O9-C10 -176°; C7-O9-C10-N11 -105° | 0.00 |
| 2 | C1-C2-C3-N4 -180°; O5-C6-C7-O8 177°; C6-C7-O9-C10 177°; C7-O9-C10-N11 102° | 0.28 |
| 3 | C1-C2-C3-N4 -3°; O5-C6-C7-O8 -177°; C6-C7-O9-C10 -177°; C7-O9-C10-N11 -104° | 1.99 |
| 4 | C1-C2-C3-N4 180°; O5-C6-C7-O8 25°; C6-C7-O9-C10 37°; C7-O9-C10-N11 -145° | 2.31 |
| 5 | C1-C2-C3-N4 180°; O5-C6-C7-O8 25°; C6-C7-O9-C10 40°; C7-O9-C10-N11 36° | 2.40 |